Effects of one substituent, computed (gas phase, 298.15 K, from a machine-learned potential, ±0.5 kcal/mol):

Bond dissociation enthalpy:

substituent: molecule, product, bond dissociation enthalpy (kcal/mol)
phenyl: N#CCCCc1ccccc1, [CH2]CC#N + [CH2]c1ccccc1, 79.9
H: CCCC#N, [CH3] + [CH2]CC#N, 91.3
acetoxy: CC(=O)OCCCC#N, [CH2]OC(C)=O + [CH2]CC#N, 90.9
isopropyl: CC(C)CCCC#N, [CH2]C(C)C + [CH2]CC#N, 90.6
methoxycarbonyl: COC(=O)CCCC#N, [CH2]C(=O)OC + [CH2]CC#N, 88.3
cyano: N#CCCCC#N, [CH2]C#N + [CH2]CC#N, 84.0
2-hydroxyethyl: N#CCCCCCO, [CH2]CC#N + [CH2]CCO, 91.0
2-oxopropyl: CC(=O)CCCCC#N, [CH2]CC(C)=O + [CH2]CC#N, 91.7

substituent: molecule, product, bond dissociation enthalpy (kcal/mol)
4-cyanophenyl: C=CC(Cc1ccc(C#N)cc1)N=O, C=C[CH]N=O + [CH2]c1ccc(C#N)cc1, 42.1
2-thienyl: C=CC(Cc1cccs1)N=O, C=C[CH]N=O + [CH2]c1cccs1, 40.3
propynyl: C=CC(CC#CC)N=O, C=C[CH]N=O + [CH2]C#CC, 43.3
H: C=CC(C)N=O, C=C[CH]N=O + [CH3], 55.7
dimethylamino: C=CC(CN(C)C)N=O, C=C[CH]N=O + [CH2]N(C)C, 46.5
phenoxy: C=CC(COc1ccccc1)N=O, C=C[CH]N=O + [CH2]Oc1ccccc1, 52.6
cyclobutyl: C=CC(CC1CCC1)N=O, C=C[CH]N=O + [CH2]C1CCC1, 54.8
phenyl: C=CC(Cc1ccccc1)N=O, C=C[CH]N=O + [CH2]c1ccccc1, 43.1

Proton affinity:

substituent: molecule, product, proton affinity (kcal/mol)
hydroxy: O=Cc1cccc(C(=O)CO)c1, O=Cc1cccc(C(=[OH+])CO)c1, 203.4
benzyl: O=Cc1cccc(C(=O)CCc2ccccc2)c1, O=Cc1cccc(C(=[OH+])CCc2ccccc2)c1, 208.9
amino: NCC(=O)c1cccc(C=O)c1, NCC(=[OH+])c1cccc(C=O)c1, 214.2
methylthio: CSCC(=O)c1cccc(C=O)c1, CSCC(=[OH+])c1cccc(C=O)c1, 202.1
tert-butyl: CC(C)(C)CC(=O)c1cccc(C=O)c1, CC(C)(C)CC(=[OH+])c1cccc(C=O)c1, 206.4
cyclopropyl: O=Cc1cccc(C(=O)CC2CC2)c1, O=Cc1cccc(C(=[OH+])CC2CC2)c1, 207.2
methyl: CCC(=O)c1cccc(C=O)c1, CCC(=[OH+])c1cccc(C=O)c1, 201.6
H: CC(=O)c1cccc(C=O)c1, CC(=[OH+])c1cccc(C=O)c1, 200.5